Computed electron affinities of radicals (isolated molecules, 298.15 K, machine-learned potential, ±0.5 kcal/mol)

| radical | anion | electron affinity (kcal/mol) |
| --- | --- | --- |
| [NH]C1NCCCC1Cl | [NH-]C1NCCCC1Cl | 33.1 |
| NC1[N]CCCC1Cl | NC1[N-]CCCC1Cl | 33.3 |
| NC1OC(C=N[O])CS1 | NC1OC(C=N[O-])CS1 | 45.8 |
| [NH]C1ONCC1S | [NH-]C1ONCC1S | 43.4 |
| NC1O[N]CC1S | NC1O[N-]CC1S | 19.2 |
| NC1ONCC1[S] | NC1ONCC1[S-] | 61.5 |
| NC1SC1([N]C(=O)c1cnno1)C(F)F | NC1SC1([N-]C(=O)c1cnno1)C(F)F | 93.9 |